# Calculated effects of one substituent (gas phase, 298.15 K, machine-learned potential, ±0.6 kcal/mol)

## Bond dissociation enthalpy

substituent: molecule, product, bond dissociation enthalpy (kcal/mol)
carboxy: CC(C)(C)C(N)C(=O)OCC(=O)O, CC(C)(C)C(N)C(=O)O[CH]C(=O)O + [H], 93.0
trifluoromethyl: CC(C)(C)C(N)C(=O)OCC(F)(F)F, CC(C)(C)C(N)C(=O)O[CH]C(F)(F)F + [H], 99.6
hydroxy: CC(C)(C)C(N)C(=O)OCO, CC(C)(C)C(N)C(=O)O[CH]O + [H], 98.0
methyl: CCOC(=O)C(N)C(C)(C)C, C[CH]OC(=O)C(N)C(C)(C)C + [H], 97.7
fluoro: CC(C)(C)C(N)C(=O)OCF, CC(C)(C)C(N)C(=O)O[CH]F + [H], 101.7

## Deprotonation enthalpy

substituent: molecule, product, deprotonation enthalpy (kcal/mol)
methoxycarbonyl: COC(=O)C1CCCCC1 (methoxycarbonylcyclohexane), COC(=O)[C-]1CCCCC1, 371.9
acetyl: CC(=O)C1CCCCC1 (acetylcyclohexane), CC(=O)[C-]1CCCCC1, 368.1
methylsulfonyl: CS(=O)(=O)C1CCCCC1 (methylsulfonylcyclohexane), CS(=O)(=O)[C-]1CCCCC1, 369.2
carboxy: O=C(O)C1CCCCC1 (carboxycyclohexane), O=C(O)[C-]1CCCCC1, 368.8
nitro: O=[N+]([O-])C1CCCCC1 (nitrocyclohexane), O=[N+]([O-])[C-]1CCCCC1, 357.7

## Hydrolysis of the C(=O)-N bond with O

substituent: molecule, product, reaction enthalpy (kcal/mol)
mercapto: NC(CCO)C(=O)NCS, NC(CCO)C(=O)O + NCS, 7.7
hydroxy: NC(CCO)C(=O)NCO, NC(CCO)C(=O)O + NCO, 6.8
H: CNC(=O)C(N)CCO, CN + NC(CCO)C(=O)O, 8.4
phenoxy: NC(CCO)C(=O)NCOc1ccccc1, NC(CCO)C(=O)O + NCOc1ccccc1, 5.0
phenyl: NC(CCO)C(=O)NCc1ccccc1, NC(CCO)C(=O)O + NCc1ccccc1, 9.5